**Vibrations of CS[C@H]1C[C@H](OCc2cncc3nncnc23)CC[C@@H]2NCC[C@H]21, C17H23N5OS, computed (gas phase, harmonic)**

Vibrational wavenumbers, cm⁻¹: 11, 16, 30, 40, 80, 84, 99, 137, 138, 152, 177, 183, 194, 222, 237, 246, 263, 266, 274, 292, 375, 394, 396, 411, 439, 448, 454, 504, 534, 551, 553, 580, 587, 625, 639, 667, 679, 719, 736, 748, 805, 829, 840, 848, 852, 887, 889, 921, 922, 933, 949, 969, 972, 977, 980, 984, 1009, 1015, 1030, 1043, 1044, 1049, 1085, 1092, 1105, 1108, 1135, 1154, 1155, 1161, 1169, 1175, 1210, 1213, 1222, 1249, 1259, 1266, 1275, 1292, 1300, 1308, 1320, 1328, 1329, 1337, 1347, 1352, 1359, 1370, 1380, 1395, 1402, 1405, 1410, 1416, 1421, 1429, 1449, 1453, 1476, 1479, 1489, 1494, 1497, 1500, 1508, 1525, 1530, 1548, 1624, 1637, 2935, 2962, 2969, 2989, 3026, 3028, 3028, 3034, 3047, 3050, 3060, 3075, 3076, 3086, 3091, 3093, 3128, 3134, 3144, 3179, 3208, 3217, 3530
Zero-point energy: 10.735 eV
Entropy at 298.15 K (vibrations below 60 cm^-1 counted as 60): 631.1 J/(mol K)
Rotational constants (GHz): 0.413, 0.113, 0.105